# Interaction energies, calculated (isolated molecules, molecules kept rigid in the shapes that they have in contact, zero with the same shapes far apart, ±0.004 eV)

## CC(C)(C)C=O and CC#N (acetonitrile), O···C

| distance (Å) | energy (eV) |
| --- | --- |
| 2.78 | -0.159 |
| 2.98 | -0.232 |
| 3.18 | -0.249 |
| 3.38 | -0.239 |
| 3.58 | -0.217 |
| 3.88 | -0.177 |
| 4.18 | -0.142 |
| 4.68 | -0.096 |
| 5.18 | -0.067 |
| 6.18 | -0.034 |
| 7.18 | -0.020 |
| 9.18 | -0.009 |

## F (hydrogen fluoride) and C=CC=O (acrolein), H···O

| distance (Å) | energy (eV) |
| --- | --- |
| 1.29 | -0.063 |
| 1.49 | -0.380 |
| 1.69 | -0.444 |
| 1.89 | -0.413 |
| 2.09 | -0.352 |
| 2.39 | -0.259 |
| 2.69 | -0.186 |
| 3.19 | -0.108 |
| 3.69 | -0.065 |
| 4.69 | -0.028 |
| 5.69 | -0.014 |
| 7.69 | -0.005 |

## [C-]#[N+]C (methyl isocyanide) and Clc1ccccc1 (chlorobenzene), N···C

| distance (Å) | energy (eV) |
| --- | --- |
| 2.99 | -0.086 |
| 3.19 | -0.151 |
| 3.39 | -0.166 |
| 3.59 | -0.158 |
| 3.79 | -0.140 |
| 4.09 | -0.111 |
| 4.39 | -0.086 |
| 4.89 | -0.056 |
| 5.39 | -0.037 |
| 6.39 | -0.019 |
| 7.39 | -0.011 |
| 9.39 | -0.005 |

## CCCO (1-propanol) and CNC (dimethylamine), H···N

| distance (Å) | energy (eV) |
| --- | --- |
| 1.50 | -0.116 |
| 1.70 | -0.323 |
| 1.90 | -0.367 |
| 2.10 | -0.344 |
| 2.30 | -0.297 |
| 2.60 | -0.223 |
| 2.90 | -0.162 |
| 3.40 | -0.095 |
| 3.90 | -0.058 |
| 4.90 | -0.025 |
| 5.90 | -0.012 |
| 7.90 | -0.004 |

## [C-]#[N+]CC and C#N (hydrogen cyanide), C···H

| distance (Å) | energy (eV) |
| --- | --- |
| 1.90 | -0.149 |
| 2.10 | -0.236 |
| 2.30 | -0.255 |
| 2.50 | -0.244 |
| 2.70 | -0.220 |
| 3.00 | -0.181 |
| 3.30 | -0.146 |
| 3.80 | -0.103 |
| 4.30 | -0.074 |
| 5.30 | -0.042 |
| 6.30 | -0.026 |
| 8.30 | -0.013 |

## BrC1CCCC1 and OC=O, C···O

| distance (Å) | energy (eV) |
| --- | --- |
| 2.90 | -0.054 |
| 3.10 | -0.097 |
| 3.30 | -0.106 |
| 3.50 | -0.101 |
| 3.70 | -0.091 |
| 4.00 | -0.073 |
| 4.30 | -0.057 |
| 4.80 | -0.038 |
| 5.30 | -0.027 |
| 6.30 | -0.014 |
| 7.30 | -0.008 |
| 9.30 | -0.004 |